# Isomers (calculated, isolated molecules, 298.15 K, ±1.2 kJ/mol)

## C11H21NO2S

isomer: enthalpy above the lowest of these (kJ/mol)
CS(=O)(=O)[C@]12CCCC[C@H]1CC[C@H]2CN: 2
CS(=O)(=O)[C@]12CCCC[C@H]1CC[C@@H]2CN: 0
CS(=O)(=O)[C@]12CCCC[C@@H]1CC[C@H]2CN: 20
CS(=O)(=O)[C@]12CCCC[C@@H]1CC[C@@H]2CN: 15

## C7H9NO

CCc1cnccc1O: 0
Cc1cncc(CO)c1: 27
COc1cnccc1C: 51

## C13H16N2

CC(C)(C)/C=N\Cc1ccc(C#N)cc1: 31
CC(C)(C)/C=N/Cc1ccc(C#N)cc1: 0

## C22H32NP

CC[C@H]1CCC[C@H]2N[C@H](C#Cc3ccccc3P(C)C)CC[C@@]12C: 23
CC[C@H]1CCC[C@H]2N[C@H](C#Cc3ccccc3P(C)C)CC[C@]12C: 0
CC[C@H]1CCC[C@H]2N[C@@H](C#Cc3ccccc3P(C)C)CC[C@]12C: 7
CC[C@H]1CCC[C@@H]2N[C@H](C#Cc3ccccc3P(C)C)CC[C@]12C: 20

## C11H10O3

O=CC/C=C/c1cccc(C(=O)O)c1: 0
O=CC/C=C\c1cccc(C(=O)O)c1: 7

## C12H11F3N4O3S

FC(F)(F)O[C@H]1c2ccccc2CN[C@@H]1SCOc1nnno1: 0
FC(F)(F)O[C@H]1c2ccccc2CN[C@H]1SCOc1nnno1: 1

## C16H24N2O4S

CO[C@]1(/C=C\c2cnccn2)CCO[C@](C(C)C)(S(C)(=O)=O)C1: 17
CO[C@]1(/C=C/c2cnccn2)CCO[C@@](C(C)C)(S(C)(=O)=O)C1: 0

## C11H21NOS2

CS[C@H]1N[C@H]2CCCC[C@@H](O)[C@@H]2CCS1: 1
CS[C@H]1N[C@H]2CCCC[C@@H](O)[C@H]2CCS1: 1
CS[C@H]1N[C@H]2CCCC[C@H](O)[C@@H]2CCS1: 0
CS[C@H]1N[C@H]2CCCC[C@H](O)[C@H]2CCS1: 7